**Calculated isomers of C11H22O2 (isolated molecules, 298.15 K, machine-learned potential, ±0.6 kcal/mol)**

isomer	relative enthalpy (kcal/mol)
CCO[C@H]1CCCC[C@H](CCO)C1	10.8
CC(C)[C@H]1CCC[C@@](O)(CO)CC1	0.0